# Isomers (calculated, gas phase, 298.15 K)

## C7H13NO4S (±1 kJ/mol)

{"isomer": "CO/C(CC(C)=O)=N/CS(C)(=O)=O", "delta_h_relative_to_the_lowest_isomer_listed_kj_per_mol": 0.0}
{"isomer": "CO/C(CC(C)=O)=N\\CS(C)(=O)=O", "delta_h_relative_to_the_lowest_isomer_listed_kj_per_mol": 17.6}

## C13H13NO2S (±3 kJ/mol)

{"isomer": "COc1ccc(-c2ncccc2[S@@](C)=O)cc1", "delta_h_relative_to_the_lowest_isomer_listed_kj_per_mol": 0.0}
{"isomer": "C=CC(C=C)S/C=C/c1ccc([N+](=O)[O-])cc1", "delta_h_relative_to_the_lowest_isomer_listed_kj_per_mol": 303.5}

## C15H24ClN3O2 (±1.3 kJ/mol)

{"isomer": "C=C(N(C)C)[C@@]1(Cl)C[C@@](C(=O)CC)(C(=O)NC2CC2)CN1", "delta_h_relative_to_the_lowest_isomer_listed_kj_per_mol": 0.0}
{"isomer": "C=C(N(C)C)[C@@]1(Cl)C[C@](C(=O)CC)(C(=O)NC2CC2)CN1", "delta_h_relative_to_the_lowest_isomer_listed_kj_per_mol": 2.9}

## C12H19BN2O6S (±1.3 kJ/mol)

{"isomer": "CS(=O)(=O)[C@@H]1[C@@H](C(=O)O)C[C@H]2CNC[C@H](C#N)[C@]21CB(O)O", "delta_h_relative_to_the_lowest_isomer_listed_kj_per_mol": 0.0}
{"isomer": "CS(=O)(=O)[C@@H]1[C@@H](C(=O)O)C[C@@H]2CNC[C@H](C#N)[C@@]21CB(O)O", "delta_h_relative_to_the_lowest_isomer_listed_kj_per_mol": 9.8}
{"isomer": "CS(=O)(=O)[C@@H]1[C@@H](C(=O)O)C[C@@H]2CNC[C@@H](C#N)[C@@]21CB(O)O", "delta_h_relative_to_the_lowest_isomer_listed_kj_per_mol": 26.1}
{"isomer": "CS(=O)(=O)[C@@H]1[C@@H](C(=O)O)C[C@H]2CNC[C@@H](C#N)[C@@]21CB(O)O", "delta_h_relative_to_the_lowest_isomer_listed_kj_per_mol": 30.6}